## Computed isomers of C4H7NO3Si (gas phase, 298.15 K, from a machine-learned potential, ±0.8 kJ/mol)

| isomer | relative enthalpy (kJ/mol) |
| --- | --- |
| O=C(O)CC(=O)/N=C\[SiH3] | 0.0 |
| O=C(O)CC(=O)/N=C/[SiH3] | 2.6 |